Reaction energies (computed, gas phase, 298.15 K, ±3 kJ/mol)

reaction: heat of reaction (kJ/mol)
- Nc1cnnn1CCO → Nc1cnnn1CC=O + [H][H]: 87.5
- Nc1cnnnc1 + ClCl → Nc1cnnnc1Cl + Cl: -129.2
- Nc1cnnnc1C=O + OO → Nc1cnnnc1C(=O)O + O: -368.3
- Nc1cnns1 + O[N+](=O)[O-] → Nc1snnc1[N+](=O)[O-] + O: -122.7
- Nc1cnon1 + O[N+](=O)[O-] → Nc1nonc1[N+](=O)[O-] + O: -90.4
- Nc1cnsc1 + ClCl → Nc1cnsc1Cl + Cl: -111.0
- Nc1cnsc1B(O)O + ClCl → Nc1c(Cl)nsc1B(O)O + Cl: -129.1